Deprotonation enthalpies (calculated, isolated molecules, 298.15 K, ±1.9 kJ/mol)

CN(CCO)C(=O)CO:

ion formed	atom	deprotonation enthalpy (kJ/mol)
CN(CCO)C(=O)C[O-]	O	1470.8
CN(CC[O-])C(=O)CO	O	1471.3
CN(CCO)C(=O)[CH-]O	C	1515.9

CN(CCO)C(=O)CS:

ion formed	atom	deprotonation enthalpy (kJ/mol)
CN(CCO)C(=O)C[S-]	S	1402.5
CN(CCO)C(=O)[CH-]S	C	1491.8
CN(CC[O-])C(=O)CS	O	1507.4

CN(CCl)C(=O)CO:

ion formed	atom	deprotonation enthalpy (kJ/mol)
CN(CCl)C(=O)C[O-]	O	1504.3

CN(CF)C(=O)CCN:

ion formed	atom	deprotonation enthalpy (kJ/mol)
CN(CF)C(=O)[CH-]CN	C	1526.2
CN(CF)C(=O)CC[NH-]	N	1601.9

CN(CF)C(=O)CCl:

ion formed	atom	deprotonation enthalpy (kJ/mol)
CN(CF)C(=O)[CH-]Cl	C	1506.2

CN(CF)C(=O)CF:

ion formed	atom	deprotonation enthalpy (kJ/mol)
CN(CF)C(=O)[CH-]F	C	1535.8

CN(CF)C(=O)CN:

ion formed	atom	deprotonation enthalpy (kJ/mol)
CN(CF)C(=O)[CH-]N	C	1535.4
CN(CF)C(=O)C[NH-]	N	1596.5

CN(CF)C(=O)CS:

ion formed	atom	deprotonation enthalpy (kJ/mol)
CN(CF)C(=O)C[S-]	S	1423.5
CN(CF)C(=O)[CH-]S	C	1501.4

CN(CN)C(=O)CBr:

ion formed	atom	deprotonation enthalpy (kJ/mol)
CN(CN)C(=O)[CH-]Br	C	1517.7
CN(C[NH-])C(=O)CBr	N	1562.8

CN(CN)C(=O)CCl:

ion formed	atom	deprotonation enthalpy (kJ/mol)
CN(CN)C(=O)[CH-]Cl	C	1518.4
CN(C[NH-])C(=O)CCl	N	1566.7

CN(CN)C(=O)CF:

ion formed	atom	deprotonation enthalpy (kJ/mol)
CN(CN)C(=O)[CH-]F	C	1553.1
CN(C[NH-])C(=O)CF	N	1579.0

CN(CN)C(=O)CO:

ion formed	atom	deprotonation enthalpy (kJ/mol)
CN(CN)C(=O)C[O-]	O	1512.9
CN(CN)C(=O)[CH-]O	C	1551.8
CN(C[NH-])C(=O)CO	N	1566.9